**Computed geometry and vibrations of COCCO/C=C/c1ccc(N)cc1, C11H15NO2 (gas phase, Å, at the energy minimum)**

29
C11H15NO2
C 2.131 1.207 0.305
C -3.395 -2.103 0.798
H -3.857 -2.525 1.681
H -0.403 1.087 -1.773
H 0.255 -0.349 0.867
C -2.193 -1.419 0.907
C -3.395 -1.695 -1.564
H -5.429 -3.567 0.169
H -1.721 -0.636 -2.343
O 4.184 1.785 1.280
H 3.877 1.851 -0.764
H 5.950 2.274 2.128
C -0.304 -0.124 -0.031
H 5.945 2.359 0.352
H 2.409 0.150 0.305
C 5.363 2.555 1.258
C -4.016 -2.248 -0.442
O 1.304 1.500 -0.805
C -1.567 -0.850 -0.206
H -1.730 -1.317 1.880
H 3.074 3.130 0.166
C -2.191 -1.018 -1.447
H -5.436 -3.275 -1.463
N -5.256 -2.886 -0.552
C 3.360 2.072 0.176
H -3.854 -1.810 -2.538
H 5.137 3.624 1.305
C 0.148 0.799 -0.890
H 1.611 1.430 1.240

Frequencies (harmonic, cm-1): 25, 41, 59, 77, 102, 128, 140, 196, 201, 234, 264, 282, 328, 375, 394, 414, 424, 447, 514, 525, 626, 653, 656, 731, 811, 824, 828, 847, 858, 890, 947, 957, 967, 987, 1032, 1036, 1092, 1113, 1146, 1164, 1182, 1193, 1200, 1201, 1241, 1243, 1269, 1304, 1308, 1312, 1342, 1358, 1361, 1372, 1453, 1468, 1486, 1501, 1514, 1527, 1537, 1559, 1626, 1657, 1674, 1696, 2992, 2999, 3025, 3033, 3053, 3078, 3143, 3166, 3168, 3182, 3187, 3189, 3205, 3563, 3664
Zero-point energy: 153.8 kcal/mol
Entropy at 298.15 K (vibrations below 60 cm^-1 counted as 60): 505.9 J/(mol K)
Rotational constants (GHz): 3.120, 0.186, 0.177